**Vibrations of O=C(Nc1ccccc1)c1cn[nH]n1, C9H8N4O (calculated, isolated molecules, harmonic)**

Frequencies (harmonic, cm-1): 35, 47, 80, 92, 199, 213, 272, 301, 344, 413, 507, 514, 555, 593, 612, 626, 661, 704, 722, 767, 784, 830, 847, 891, 896, 922, 985, 990, 1006, 1016, 1028, 1051, 1108, 1135, 1172, 1175, 1200, 1241, 1246, 1273, 1338, 1355, 1368, 1415, 1472, 1503, 1535, 1552, 1595, 1649, 1655, 1753, 3169, 3187, 3197, 3211, 3254, 3296, 3598, 3673
Zero-point energy: 4.577 eV
Entropy at 298.15 K (vibrations below 60 cm^-1 counted as 60): 440.4 J/(mol K)
Rotational constants (GHz): 2.422, 0.324, 0.286